Bonds broken and formed (calculated, gas phase, 298.15 K, bond dissociation enthalpies in kcal/mol, ±0.5 kcal/mol)

C#CC(C)(C)CC(C)C + N (ammonia) → C#CN (aminoacetylene) + CC(C)CC(C)C: ΔH 10.4 kcal/mol
  broken: C-C in C#CC(C)(C)CC(C)C 120.4, N-H in N (ammonia) 107.2
  formed: C-N in C#CN (aminoacetylene) 120.8, C-H in CC(C)CC(C)C 96.4